Effects of one substituent, calculated (isolated molecules, 298.15 K, from a machine-learned potential, ±0.5 kcal/mol):

Bond dissociation enthalpy:

substituent: molecule; product; bond dissociation enthalpy (kcal/mol)
- methyl: Cc1ccc2ccc(C)nc2c1; Cc1c[c]c2ccc(C)nc2c1 + [H]; 112.5
- carbamoyl: Cc1ccc2ccc(C(N)=O)cc2n1; Cc1ccc2[c]cc(C(N)=O)cc2n1 + [H]; 112.9
- acetamido: CC(=O)Nc1ccc2ccc(C)nc2c1; CC(=O)Nc1c[c]c2ccc(C)nc2c1 + [H]; 112.8
- mercapto: Cc1ccc2ccc(S)cc2n1; Cc1ccc2[c]cc(S)cc2n1 + [H]; 112.8
- ethynyl: C#Cc1ccc2ccc(C)nc2c1; C#Cc1c[c]c2ccc(C)nc2c1 + [H]; 113.0
- nitro: Cc1ccc2ccc([N+](=O)[O-])cc2n1; Cc1ccc2[c]cc([N+](=O)[O-])cc2n1 + [H]; 113.4
- hydroxy: Cc1ccc2ccc(O)cc2n1; Cc1ccc2[c]cc(O)cc2n1 + [H]; 112.9
- isopropyl: Cc1ccc2ccc(C(C)C)cc2n1; Cc1ccc2[c]cc(C(C)C)cc2n1 + [H]; 112.5
- trifluoromethyl: Cc1ccc2ccc(C(F)(F)F)cc2n1; Cc1ccc2[c]cc(C(F)(F)F)cc2n1 + [H]; 113.3
- methylthio: CSc1ccc2ccc(C)nc2c1; CSc1c[c]c2ccc(C)nc2c1 + [H]; 112.7
- bromo: Cc1ccc2ccc(Br)cc2n1; Cc1ccc2[c]cc(Br)cc2n1 + [H]; 112.9
- vinyl: C=Cc1ccc2ccc(C)nc2c1; C=Cc1c[c]c2ccc(C)nc2c1 + [H]; 112.7
- carboxy: Cc1ccc2ccc(C(=O)O)cc2n1; Cc1ccc2[c]cc(C(=O)O)cc2n1 + [H]; 113.1
- chloro: Cc1ccc2ccc(Cl)cc2n1; Cc1ccc2[c]cc(Cl)cc2n1 + [H]; 113.0
- aminomethyl: Cc1ccc2ccc(CN)cc2n1; Cc1ccc2[c]cc(CN)cc2n1 + [H]; 112.5
- tert-butyl: Cc1ccc2ccc(C(C)(C)C)cc2n1; Cc1ccc2[c]cc(C(C)(C)C)cc2n1 + [H]; 112.4
- hydroxymethyl: Cc1ccc2ccc(CO)cc2n1; Cc1ccc2[c]cc(CO)cc2n1 + [H]; 112.7
- dimethylamino: Cc1ccc2ccc(N(C)C)cc2n1; Cc1ccc2[c]cc(N(C)C)cc2n1 + [H]; 112.5
- phenyl: Cc1ccc2ccc(-c3ccccc3)cc2n1; Cc1ccc2[c]cc(-c3ccccc3)cc2n1 + [H]; 112.7
- benzyl: Cc1ccc2ccc(Cc3ccccc3)cc2n1; Cc1ccc2[c]cc(Cc3ccccc3)cc2n1 + [H]; 112.6
- methylsulfonyl: Cc1ccc2ccc(S(C)(=O)=O)cc2n1; Cc1ccc2[c]cc(S(C)(=O)=O)cc2n1 + [H]; 113.1
- ethyl: CCc1ccc2ccc(C)nc2c1; CCc1c[c]c2ccc(C)nc2c1 + [H]; 112.6
- H: Cc1ccc2ccccc2n1; Cc1ccc2[c]cccc2n1 + [H]; 112.7
- amino: Cc1ccc2ccc(N)cc2n1; Cc1ccc2[c]cc(N)cc2n1 + [H]; 112.7
- methoxycarbonyl: COC(=O)c1ccc2ccc(C)nc2c1; COC(=O)c1c[c]c2ccc(C)nc2c1 + [H]; 113.0
- acetyl: CC(=O)c1ccc2ccc(C)nc2c1; CC(=O)c1c[c]c2ccc(C)nc2c1 + [H]; 112.7
- cyano: Cc1ccc2ccc(C#N)cc2n1; Cc1ccc2[c]cc(C#N)cc2n1 + [H]; 113.3
- methoxy: COc1ccc2ccc(C)nc2c1; COc1c[c]c2ccc(C)nc2c1 + [H]; 112.8
- formyl: Cc1ccc2ccc(C=O)cc2n1; Cc1ccc2[c]cc(C=O)cc2n1 + [H]; 112.8
- acetoxy: CC(=O)Oc1ccc2ccc(C)nc2c1; CC(=O)Oc1c[c]c2ccc(C)nc2c1 + [H]; 113.1
- cyclopropyl: Cc1ccc2ccc(C3CC3)cc2n1; Cc1ccc2[c]cc(C3CC3)cc2n1 + [H]; 112.6
- fluoro: Cc1ccc2ccc(F)cc2n1; Cc1ccc2[c]cc(F)cc2n1 + [H]; 113.2

Hydration of the carbonyl group with O:

- H: O=CC=O; O=CC(O)O; -10.3
- acetamido: CC(=O)NC(=O)C=O; CC(=O)NC(=O)C(O)O; -9.1
- mercapto: O=CC(=O)S; O=C(S)C(O)O; -8.6
- amino: NC(=O)C=O; NC(=O)C(O)O; -9.1
- bromo: O=CC(=O)Br; O=C(Br)C(O)O; -10.5
- dimethylamino: CN(C)C(=O)C=O; CN(C)C(=O)C(O)O; -12.0
- trifluoromethoxy: O=CC(=O)OC(F)(F)F; O=C(OC(F)(F)F)C(O)O; -11.9
- nitro: O=CC(=O)[N+](=O)[O-]; O=C(C(O)O)[N+](=O)[O-]; -14.7
- methylsulfonyl: CS(=O)(=O)C(=O)C=O; CS(=O)(=O)C(=O)C(O)O; -13.3
- hydroxy: O=CC(=O)O; O=C(O)C(O)O; -9.4
- methoxy: COC(=O)C=O; COC(=O)C(O)O; -11.4
- acetoxy: CC(=O)OC(=O)C=O; CC(=O)OC(=O)C(O)O; -11.3
- methylsulfinyl: CS(=O)C(=O)C=O; CS(=O)C(=O)C(O)O; -15.1
- methylthio: CSC(=O)C=O; CSC(=O)C(O)O; -12.0
- chloro: O=CC(=O)Cl; O=C(Cl)C(O)O; -10.8
- phenoxy: O=CC(=O)Oc1ccccc1; O=C(Oc1ccccc1)C(O)O; -11.6
- fluoro: O=CC(=O)F; O=C(F)C(O)O; -11.6

Loss of hydrogen from the alcohol:

substituent: molecule; product; reaction enthalpy (kcal/mol)
- chloromethyl: NCC(CO)CCCl; NCC(C=O)CCCl + [H][H]; 18.7
- propargyl: C#CCCC(CN)CO; C#CCCC(C=O)CN + [H][H]; 17.5
- dimethylamino: CN(C)CC(CN)CO; CN(C)CC(C=O)CN + [H][H]; 20.1
- ethyl: CCCC(CN)CO; CCCC(C=O)CN + [H][H]; 18.6
- H: CC(CN)CO; CC(C=O)CN + [H][H]; 18.7
- 4-methylphenyl: Cc1ccc(CC(CN)CO)cc1; Cc1ccc(CC(C=O)CN)cc1 + [H][H]; 18.8
- methoxymethyl: COCCC(CN)CO; COCCC(C=O)CN + [H][H]; 17.4
- dimethylphosphino: CP(C)CC(CN)CO; CP(C)CC(C=O)CN + [H][H]; 19.2
- isopropyl: CC(C)CC(CN)CO; CC(C)CC(C=O)CN + [H][H]; 18.9